Computed tautomeric equilibria (isolated molecules, 298.15 K, machine-learned potential, ±0.018 eV):

tautomer A: tautomer B | ΔH (A to B) (eV) | ΔG (A to B) (eV)
- CC(C)c1cc(Br)[nH]n1: CC(C)c1cc(Br)n[nH]1 | -0.021 | -0.019